## Calculated electron affinities of radicals (gas phase, 298.15 K, ±0.8 kcal/mol)

radical,anion,electron affinity (kcal/mol)
N#Cc1cnnc(C#C[C](C(=O)O)C(=O)c2ccc(S)nc2)n1,N#Cc1cnnc(C#C[C-](C(=O)O)C(=O)c2ccc(S)nc2)n1,99.2
N#Cc1cnnc(C#CC(C([O])=O)C(=O)c2ccc(S)nc2)n1,N#Cc1cnnc(C#CC(C(=O)[O-])C(=O)c2ccc(S)nc2)n1,107.6
N#Cc1cnnc(C#CC(C(=O)O)C(=O)c2ccc([S])nc2)n1,N#Cc1cnnc(C#CC(C(=O)O)C(=O)c2ccc([S-])nc2)n1,86.9
N#Cc1cnnc(C=CC2CCC3=N[N]N=C3C2)n1,N#Cc1cnnc(C=CC2CCc3n[n-]nc3C2)n1,79.4